**Electron affinities of radicals, computed (isolated molecules, 298.15 K, from a machine-learned potential, ±0.02 eV)**

radical	anion	electron affinity (eV)
OB(O)c1csc([S])c1	OB(O)c1csc([S-])c1	2.448
OB(O)c1csc([S])n1	OB(O)c1csc([S-])n1	2.935
[O]B(O)c1cocn1	[O-]B(O)c1cocn1	3.352
[O]B(O)c1csc(S)n1	[O-]B(O)c1csc(S)n1	3.357
[O]B(O)c1csc(S)c1	[O-]B(O)c1csc(S)c1	3.494
[O]B(O)c1ncncn1	[O-]B(O)c1ncncn1	3.536
[O]B(O)c1cnoc1	[O-]B(O)c1cnoc1	3.615
[O]B(O)c1cnns1	[O-]B(O)c1cnns1	3.961